Computed conformers (isolated molecules, atoms numbered as in the SMILES, hydrogens last, from a machine-learned potential, ±0.4 kJ/mol)

C=C[C@H](N/C=C\C#CC)c1ccncc1:

| conformer | shape | relative energy (kJ/mol) |
| --- | --- | --- |
| 1 | C1-C2-C3-N4 122°; C2-C3-N4-C5 171°; C3-N4-C5-C6 146°; C2-C3-C10-C11 -79° | 0.0 |
| 2 | C1-C2-C3-N4 -121°; C2-C3-N4-C5 176°; C3-N4-C5-C6 -151°; C2-C3-C10-C11 84° | 1.9 |
| 3 | C1-C2-C3-N4 -124°; C2-C3-N4-C5 62°; C3-N4-C5-C6 150°; C2-C3-C10-C11 -95° | 2.2 |
| 4 | C1-C2-C3-N4 12°; C2-C3-N4-C5 179°; C3-N4-C5-C6 -149°; C2-C3-C10-C11 -104° | 3.6 |
| 5 | C1-C2-C3-N4 -115°; C2-C3-N4-C5 68°; C3-N4-C5-C6 -150°; C2-C3-C10-C11 152° | 3.8 |

C=C[C@H](N/C=C\C#N)C(=C)C:

| conformer | shape | relative energy (kJ/mol) |
| --- | --- | --- |
| 1 | C1-C2-C3-N4 -10°; C2-C3-N4-C5 167°; C3-N4-C5-C6 156°; C2-C3-C9-C10 -113° | 0.0 |
| 2 | C1-C2-C3-N4 3°; C2-C3-N4-C5 -75°; C3-N4-C5-C6 164°; C2-C3-C9-C10 16° | 0.5 |
| 3 | C1-C2-C3-N4 -123°; C2-C3-N4-C5 -175°; C3-N4-C5-C6 -162°; C2-C3-C9-C10 -118° | 1.7 |
| 4 | C1-C2-C3-N4 -126°; C2-C3-N4-C5 52°; C3-N4-C5-C6 160°; C2-C3-C9-C10 -124° | 3.0 |
| 5 | C1-C2-C3-N4 141°; C2-C3-N4-C5 -46°; C3-N4-C5-C6 -162°; C2-C3-C9-C10 -107° | 3.6 |